# Geometry and vibrations (computed, gas phase, Å, at the energy minimum)

## O=C(O)C[C@@H]1COOO1, C4H6O5

15
O=C(O)C[C@@H]1COOO1
O -0.61 0.06 2.02
C -0.39 1.03 1.34
O -0.33 2.28 1.83
C -0.13 1.00 -0.14
C -0.38 -0.38 -0.70
C 0.63 -1.46 -0.26
O 1.35 -1.75 -1.45
O 0.32 -1.60 -2.44
O -0.17 -0.29 -2.11
H -0.49 2.21 2.78
H 0.90 1.30 -0.32
H -0.77 1.74 -0.63
H -1.40 -0.71 -0.49
H 0.11 -2.34 0.11
H 1.35 -1.10 0.47

Frequencies (harmonic, cm-1): 48, 72, 95, 157, 319, 332, 403, 484, 540, 628, 666, 713, 721, 745, 872, 890, 912, 944, 1013, 1053, 1091, 1148, 1179, 1220, 1255, 1292, 1334, 1357, 1406, 1442, 1469, 1510, 1809, 3064, 3075, 3085, 3116, 3152, 3766
Zero-point energy: 69.2 kcal/mol
Entropy at 298.15 K (vibrations below 60 cm^-1 counted as 60): 383.8 J/(mol K)
Rotational constants (GHz): 4.398, 0.910, 0.819

## O=C[C@@H]1COOO1, C3H4O4

11
O=C[C@@H]1COOO1
O 0.13 -0.35 2.28
C -0.34 -0.79 1.26
C 0.29 -0.54 -0.10
C 0.50 0.97 -0.37
O -0.36 1.22 -1.47
O -1.37 0.21 -1.30
O -0.56 -0.97 -1.14
H -1.25 -1.40 1.24
H 1.22 -1.12 -0.18
H 1.51 1.21 -0.71
H 0.23 1.56 0.50

Frequencies (harmonic, cm-1): 46, 92, 237, 328, 481, 543, 682, 715, 768, 872, 888, 927, 1019, 1059, 1073, 1126, 1221, 1265, 1323, 1356, 1395, 1525, 1786, 2969, 3080, 3098, 3153
Zero-point energy: 47.2 kcal/mol
Entropy at 298.15 K (vibrations below 60 cm^-1 counted as 60): 339.2 J/(mol K)
Rotational constants (GHz): 5.675, 2.161, 1.849

## O=[N+]([O-])[C@@H]1COOO1, C2H3NO5

11
O=[N+]([O-])[C@@H]1COOO1
O 0.23 2.32 0.05
N 0.81 1.27 0.18
O 1.99 1.04 -0.02
C 0.03 0.04 0.63
C 0.02 -0.99 -0.52
O -1.36 -1.25 -0.68
O -1.92 0.02 -0.40
O -1.29 0.32 0.89
H 0.52 -0.29 1.55
H 0.51 -1.92 -0.26
H 0.45 -0.55 -1.42

Frequencies (harmonic, cm-1): 53, 106, 239, 311, 405, 478, 624, 682, 713, 751, 792, 882, 894, 985, 1037, 1106, 1123, 1241, 1285, 1332, 1364, 1401, 1510, 1640, 3087, 3155, 3173
Zero-point energy: 43.4 kcal/mol
Entropy at 298.15 K (vibrations below 60 cm^-1 counted as 60): 346.9 J/(mol K)
Rotational constants (GHz): 4.320, 1.778, 1.464

## C1O[C@@H]1[C@@H]1CS1, C4H6OS

12
C1O[C@@H]1[C@@H]1CS1
C 1.72 0.62 0.11
O 1.27 -0.29 -0.89
C 0.69 -0.37 0.40
C -0.76 -0.04 0.50
C -1.65 -0.41 -0.63
S -1.42 1.38 -0.41
H 1.41 1.65 -0.05
H 2.74 0.46 0.45
H 0.98 -1.26 0.96
H -1.17 -0.15 1.49
H -2.64 -0.78 -0.41
H -1.17 -0.81 -1.51

Frequencies (harmonic, cm-1): 102, 192, 245, 459, 558, 660, 671, 798, 878, 929, 940, 972, 1073, 1076, 1094, 1120, 1160, 1174, 1179, 1290, 1375, 1434, 1477, 1524, 3115, 3120, 3137, 3159, 3217, 3237
Zero-point energy: 59.1 kcal/mol
Entropy at 298.15 K (vibrations below 60 cm^-1 counted as 60): 323.1 J/(mol K)
Rotational constants (GHz): 6.177, 2.251, 2.022